**Computed geometry (gas phase, Å, at the energy minimum)**

11
C5H3BrO2
C -0.5031 1.0396 -0.5812
O -0.9881 1.9880 -1.1764
Br 0.3084 -3.0504 -1.0791
C 0.0458 1.1291 0.7720
C 0.5632 0.0515 1.3727
O 0.6255 -1.1822 0.7993
H -0.7868 -0.4790 -2.1525
H 0.0303 2.0775 1.2854
C -0.4134 -0.3033 -1.1569
H 0.9853 0.0308 2.3639
C 0.1331 -1.3016 -0.4472
SMILES: O=c1ccoc(Br)c1

27
C12H12F2S
S -0.3415 -1.2110 -1.2234
C 0.7758 0.7933 0.3549
H -1.6547 0.0295 0.3888
H 0.5516 2.5249 3.2659
C 0.5608 2.3410 2.2010
H 0.2110 4.3925 1.6770
C 3.2289 -1.6090 -0.7000
C -2.8736 -1.5564 -0.2541
C -3.0667 -2.7896 -1.0583
C 2.2685 -0.7236 -0.9560
H 1.0791 -1.2881 0.7094
H 0.5593 1.6571 -1.5992
C 0.7626 1.0487 1.7233
H 4.1216 -1.6566 -1.3058
C 0.3703 3.3887 1.3100
H 2.3643 -0.0343 -1.7868
H 0.2257 3.9501 -0.7585
C -1.7341 -0.8575 -0.2282
H -2.1328 -3.2689 -1.3469
F -3.8074 -3.6846 -0.3485
C 1.0144 -0.6103 -0.1411
H -3.7258 -1.2287 0.3256
H 3.1451 -2.3059 0.1233
C 0.3794 3.1396 -0.0603
H 0.9119 0.2330 2.4191
C 0.5777 1.8506 -0.5348
F -3.7713 -2.5245 -2.1963
SMILES: C=C[C@H](S/C=C\C(F)F)c1ccccc1